# Computed reaction enthalpies from bond strengths (gas phase, 298.15 K, bond dissociation enthalpies in kJ/mol, ±2 kJ/mol)

N#CCCC(=S)OCCc1ccccc1 + Cl → N#CCCC(=S)OCCl + Cc1ccccc1: ΔH 44 kJ/mol
  broken: C-C in N#CCCC(=S)OCCc1ccccc1 330, Cl-H in Cl 431
  formed: C-Cl in N#CCCC(=S)OCCl 342, C-H in Cc1ccccc1 375

N#CCCC(=S)OCF + N → N#CN + CCC(=S)OCF: ΔH 34 kJ/mol
  broken: C-C in N#CCCC(=S)OCF 502, N-H in N 449
  formed: C-N in N#CN 489, C-H in CCC(=S)OCF 428